Reaction enthalpies from bond strengths, calculated (isolated molecules, 298.15 K, bond dissociation enthalpies in kJ/mol, from a machine-learned potential, ±3 kJ/mol)

Fc1ccc(C=Cc2ccccc2)cc1 + N -> NC=Cc1ccccc1 + Fc1ccccc1
Broken: C-C in Fc1ccc(C=Cc2ccccc2)cc1 492.5, N-H in N 448.6
Formed: C-N in NC=Cc1ccccc1 428.6, C-H in Fc1ccccc1 475.6
ΔH = 941.1 - 904.2 = 36.9 kJ/mol

Fc1cccc(C=Cc2ccco2)c1 + C -> CC=Cc1cccc(F)c1 + c1ccoc1
Broken: C-C in Fc1cccc(C=Cc2ccco2)c1 534.0, C-H in C 438.0
Formed: C-C in CC=Cc1cccc(F)c1 426.3, C-H in c1ccoc1 501.7
ΔH = 972.0 - 928.0 = 44.0 kJ/mol